Molecules relaxed and distorted: computed positions (Å); atoms in the order of the SMILES, hydrogens last

O=C[C@H]1CCC=C1Cc1ccccc1:

10.356 eV higher:
O1: at (-2.909, 0.964, 0.847)
C2: at (-2.676, 0.112, 0.347)
C3: at (-1.407, -0.730, 0.388)
C4: at (-1.827, -2.006, -0.142)
C5: at (-1.412, -2.354, -1.461)
C6: at (-0.826, -1.088, -1.971)
C7: at (-0.842, -0.199, -0.979)
C8: at (0.025, 1.092, -1.077)
C9: at (1.051, 1.062, -0.051)
C10: at (0.763, 1.861, 1.046)
C11: at (1.987, 2.055, 2.075)
C12: at (3.122, 1.277, 1.892)
C13: at (3.361, 0.672, 0.693)
C14: at (2.277, 0.558, -0.269)
H15: at (-3.754, -0.295, -0.269)
H16: at (-0.819, -0.547, 1.270)
H17: at (-0.831, -2.774, 0.555)
H18: at (-2.620, -2.451, 0.425)
H19: at (-2.594, -2.406, -2.022)
H20: at (-1.221, -3.191, -1.662)
H21: at (-0.346, -0.978, -2.936)
H22: at (-0.759, 1.662, -0.896)
H23: at (0.319, 1.370, -2.074)
H24: at (0.065, 2.434, 1.424)
H25: at (1.965, 2.318, 3.097)
H26: at (4.027, 1.425, 2.407)
H27: at (4.213, 0.092, 0.538)
H28: at (2.451, 0.071, -1.353)

Relaxed:
O1: at (-2.844, 1.069, 1.070)
C2: at (-2.718, 0.075, 0.396)
C3: at (-1.443, -0.720, 0.281)
C4: at (-1.695, -2.213, 0.002)
C5: at (-1.607, -2.381, -1.529)
C6: at (-0.854, -1.152, -1.958)
C7: at (-0.742, -0.247, -0.981)
C8: at (-0.086, 1.097, -1.042)
C9: at (1.038, 1.213, -0.040)
C10: at (0.854, 1.887, 1.165)
C11: at (1.883, 1.960, 2.099)
C12: at (3.108, 1.357, 1.837)
C13: at (3.299, 0.678, 0.637)
C14: at (2.269, 0.606, -0.293)
H15: at (-3.555, -0.288, -0.233)
H16: at (-0.845, -0.533, 1.173)
H17: at (-0.908, -2.792, 0.481)
H18: at (-2.647, -2.555, 0.409)
H19: at (-2.596, -2.408, -1.994)
H20: at (-1.102, -3.304, -1.813)
H21: at (-0.465, -1.014, -2.957)
H22: at (-0.826, 1.873, -0.832)
H23: at (0.291, 1.266, -2.052)
H24: at (-0.104, 2.346, 1.375)
H25: at (1.727, 2.486, 3.031)
H26: at (3.908, 1.413, 2.562)
H27: at (4.249, 0.208, 0.426)
H28: at (2.417, 0.073, -1.223)

COC/C=C/C=N\C(F)(F)F:

Relaxed:
C1: at (0.936, -0.535, -3.111)
O2: at (0.538, -0.327, -1.774)
C3: at (-0.422, -1.264, -1.371)
C4: at (-0.841, -1.006, 0.033)
C5: at (-0.364, -0.017, 0.799)
C6: at (-0.868, 0.122, 2.160)
N7: at (-0.567, 0.978, 3.062)
C8: at (0.398, 1.969, 2.759)
F9: at (1.596, 1.448, 2.451)
F10: at (0.573, 2.756, 3.812)
F11: at (0.030, 2.754, 1.736)
H12: at (0.087, -0.440, -3.793)
H13: at (1.383, -1.525, -3.239)
H14: at (1.673, 0.226, -3.347)
H15: at (-0.025, -2.286, -1.450)
H16: at (-1.305, -1.220, -2.024)
H17: at (-1.587, -1.685, 0.434)
H18: at (0.376, 0.664, 0.411)
H19: at (-1.613, -0.612, 2.455)

0.352 eV higher:
C1: at (0.936, -0.535, -3.111)
O2: at (0.538, -0.327, -1.774)
C3: at (-0.422, -1.264, -1.371)
C4: at (-0.766, -0.939, -0.007)
C5: at (-0.364, -0.017, 0.799)
C6: at (-0.868, 0.122, 2.160)
N7: at (-0.567, 0.978, 3.062)
C8: at (0.398, 1.969, 2.759)
F9: at (1.596, 1.448, 2.451)
F10: at (0.573, 2.756, 3.812)
F11: at (0.030, 2.754, 1.736)
H12: at (0.087, -0.440, -3.793)
H13: at (1.383, -1.525, -3.239)
H14: at (1.673, 0.226, -3.347)
H15: at (-0.025, -2.286, -1.450)
H16: at (-1.305, -1.220, -2.024)
H17: at (-1.587, -1.685, 0.434)
H18: at (0.376, 0.664, 0.411)
H19: at (-1.613, -0.612, 2.455)

O=C(O)CCC(=O)/C=C/Cl:

Relaxed:
O1: at (0.953, 1.981, 0.919)
C2: at (0.616, 2.142, -0.224)
O3: at (1.243, 2.990, -1.059)
C4: at (-0.556, 1.470, -0.886)
C5: at (-1.031, 0.281, -0.081)
C6: at (-0.019, -0.844, -0.087)
O7: at (0.970, -0.810, -0.789)
C8: at (-0.323, -1.994, 0.802)
C9: at (0.518, -3.026, 0.849)
Cl10: at (0.262, -4.395, 1.844)
H11: at (1.964, 3.385, -0.553)
H12: at (-1.346, 2.217, -0.980)
H13: at (-0.261, 1.179, -1.892)
H14: at (-1.221, 0.563, 0.955)
H15: at (-1.968, -0.113, -0.481)
H16: at (-1.220, -1.973, 1.406)
H17: at (1.420, -3.055, 0.256)

3.642 eV higher:
O1: at (0.890, 1.919, 0.771)
C2: at (0.556, 2.170, -0.273)
O3: at (1.199, 2.949, -1.024)
C4: at (-0.495, 1.623, -0.853)
C5: at (-0.986, 0.331, -0.116)
C6: at (0.042, -0.773, -0.139)
O7: at (0.980, -0.749, -0.749)
C8: at (-0.424, -2.050, 0.870)
C9: at (0.443, -2.969, 0.806)
Cl10: at (0.226, -4.419, 1.861)
H11: at (2.061, 3.441, -0.523)
H12: at (-1.284, 2.222, -0.954)
H13: at (-0.179, 1.060, -1.853)
H14: at (-1.236, 0.582, 1.011)
H15: at (-1.975, -0.176, -0.375)
H16: at (-1.294, -2.053, 1.509)
H17: at (1.406, -2.908, 0.196)